# Bond dissociation enthalpy by substituent (computed, isolated molecules, 298.15 K, ±2 kJ/mol)

{"substituent": "formyl", "molecule": "CC(=O)OCNC(=O)NCC=O", "product": "CC(=O)OCNC(=O)N[CH]C=O + [H]", "bond_dissociation_enthalpy_kj_per_mol": 330.6}
{"substituent": "ethynyl", "molecule": "C#CCNC(=O)NCOC(C)=O", "product": "C#C[CH]NC(=O)NCOC(C)=O + [H]", "bond_dissociation_enthalpy_kj_per_mol": 343.9}
{"substituent": "acetyl", "molecule": "CC(=O)CNC(=O)NCOC(C)=O", "product": "CC(=O)[CH]NC(=O)NCOC(C)=O + [H]", "bond_dissociation_enthalpy_kj_per_mol": 346.4}
{"substituent": "carboxy", "molecule": "CC(=O)OCNC(=O)NCC(=O)O", "product": "CC(=O)OCNC(=O)N[CH]C(=O)O + [H]", "bond_dissociation_enthalpy_kj_per_mol": 348.0}
{"substituent": "methoxycarbonyl", "molecule": "COC(=O)CNC(=O)NCOC(C)=O", "product": "COC(=O)[CH]NC(=O)NCOC(C)=O + [H]", "bond_dissociation_enthalpy_kj_per_mol": 350.3}
{"substituent": "cyano", "molecule": "CC(=O)OCNC(=O)NCC#N", "product": "CC(=O)OCNC(=O)N[CH]C#N + [H]", "bond_dissociation_enthalpy_kj_per_mol": 354.4}
{"substituent": "nitro", "molecule": "CC(=O)OCNC(=O)NC[N+](=O)[O-]", "product": "CC(=O)OCNC(=O)N[CH][N+](=O)[O-] + [H]", "bond_dissociation_enthalpy_kj_per_mol": 373.5}
{"substituent": "amino", "molecule": "CC(=O)OCNC(=O)NCN", "product": "CC(=O)OCNC(=O)N[CH]N + [H]", "bond_dissociation_enthalpy_kj_per_mol": 386.3}
{"substituent": "methylthio", "molecule": "CSCNC(=O)NCOC(C)=O", "product": "CS[CH]NC(=O)NCOC(C)=O + [H]", "bond_dissociation_enthalpy_kj_per_mol": 386.3}
{"substituent": "mercapto", "molecule": "CC(=O)OCNC(=O)NCS", "product": "CC(=O)OCNC(=O)N[CH]S + [H]", "bond_dissociation_enthalpy_kj_per_mol": 388.6}
{"substituent": "cyclopropyl", "molecule": "CC(=O)OCNC(=O)NCC1CC1", "product": "CC(=O)OCNC(=O)N[CH]C1CC1 + [H]", "bond_dissociation_enthalpy_kj_per_mol": 389.3}
{"substituent": "methylsulfonyl", "molecule": "CC(=O)OCNC(=O)NCS(C)(=O)=O", "product": "CC(=O)OCNC(=O)N[CH]S(C)(=O)=O + [H]", "bond_dissociation_enthalpy_kj_per_mol": 391.6}
{"substituent": "ethyl", "molecule": "CCCNC(=O)NCOC(C)=O", "product": "CC[CH]NC(=O)NCOC(C)=O + [H]", "bond_dissociation_enthalpy_kj_per_mol": 393.7}
{"substituent": "H", "molecule": "CNC(=O)NCOC(C)=O", "product": "[CH2]NC(=O)NCOC(C)=O + [H]", "bond_dissociation_enthalpy_kj_per_mol": 394.3}
{"substituent": "trifluoromethyl", "molecule": "CC(=O)OCNC(=O)NCC(F)(F)F", "product": "CC(=O)OCNC(=O)N[CH]C(F)(F)F + [H]", "bond_dissociation_enthalpy_kj_per_mol": 396.7}
{"substituent": "hydroxy", "molecule": "CC(=O)OCNC(=O)NCO", "product": "CC(=O)OCNC(=O)N[CH]O + [H]", "bond_dissociation_enthalpy_kj_per_mol": 396.9}
{"substituent": "aminomethyl", "molecule": "CC(=O)OCNC(=O)NCCN", "product": "CC(=O)OCNC(=O)N[CH]CN + [H]", "bond_dissociation_enthalpy_kj_per_mol": 396.9}
{"substituent": "tert-butyl", "molecule": "CC(=O)OCNC(=O)NCC(C)(C)C", "product": "CC(=O)OCNC(=O)N[CH]C(C)(C)C + [H]", "bond_dissociation_enthalpy_kj_per_mol": 398.6}
{"substituent": "chloro", "molecule": "CC(=O)OCNC(=O)NCCl", "product": "CC(=O)OCNC(=O)N[CH]Cl + [H]", "bond_dissociation_enthalpy_kj_per_mol": 401.1}
{"substituent": "acetoxy", "molecule": "CC(=O)OCNC(=O)NCOC(C)=O", "product": "CC(=O)O[CH]NC(=O)NCOC(C)=O + [H]", "bond_dissociation_enthalpy_kj_per_mol": 413.3}

{"substituent": "dimethylamino", "molecule": "C#CCNC(=O)c1cccc(N(C)C)c1", "product": "C#CCNC(=O)c1c[c]cc(N(C)C)c1 + [H]", "bond_dissociation_enthalpy_kj_per_mol": 470.2}
{"substituent": "tert-butyl", "molecule": "C#CCNC(=O)c1cccc(C(C)(C)C)c1", "product": "C#CCNC(=O)c1c[c]cc(C(C)(C)C)c1 + [H]", "bond_dissociation_enthalpy_kj_per_mol": 470.9}
{"substituent": "isopropyl", "molecule": "C#CCNC(=O)c1cccc(C(C)C)c1", "product": "C#CCNC(=O)c1c[c]cc(C(C)C)c1 + [H]", "bond_dissociation_enthalpy_kj_per_mol": 471.5}
{"substituent": "ethyl", "molecule": "C#CCNC(=O)c1cccc(CC)c1", "product": "C#CCNC(=O)c1c[c]cc(CC)c1 + [H]", "bond_dissociation_enthalpy_kj_per_mol": 471.6}
{"substituent": "methyl", "molecule": "C#CCNC(=O)c1cccc(C)c1", "product": "C#CCNC(=O)c1c[c]cc(C)c1 + [H]", "bond_dissociation_enthalpy_kj_per_mol": 471.7}
{"substituent": "phenyl", "molecule": "C#CCNC(=O)c1cccc(-c2ccccc2)c1", "product": "C#CCNC(=O)c1c[c]cc(-c2ccccc2)c1 + [H]", "bond_dissociation_enthalpy_kj_per_mol": 472.1}
{"substituent": "methylthio", "molecule": "C#CCNC(=O)c1cccc(SC)c1", "product": "C#CCNC(=O)c1c[c]cc(SC)c1 + [H]", "bond_dissociation_enthalpy_kj_per_mol": 472.1}
{"substituent": "methoxy", "molecule": "C#CCNC(=O)c1cccc(OC)c1", "product": "C#CCNC(=O)c1c[c]cc(OC)c1 + [H]", "bond_dissociation_enthalpy_kj_per_mol": 472.2}
{"substituent": "vinyl", "molecule": "C#CCNC(=O)c1cccc(C=C)c1", "product": "C#CCNC(=O)c1c[c]cc(C=C)c1 + [H]", "bond_dissociation_enthalpy_kj_per_mol": 472.3}
{"substituent": "mercapto", "molecule": "C#CCNC(=O)c1cccc(S)c1", "product": "C#CCNC(=O)c1c[c]cc(S)c1 + [H]", "bond_dissociation_enthalpy_kj_per_mol": 472.6}
{"substituent": "hydroxy", "molecule": "C#CCNC(=O)c1cccc(O)c1", "product": "C#CCNC(=O)c1c[c]cc(O)c1 + [H]", "bond_dissociation_enthalpy_kj_per_mol": 472.7}
{"substituent": "chloro", "molecule": "C#CCNC(=O)c1cccc(Cl)c1", "product": "C#CCNC(=O)c1c[c]cc(Cl)c1 + [H]", "bond_dissociation_enthalpy_kj_per_mol": 473.0}
{"substituent": "acetyl", "molecule": "C#CCNC(=O)c1cccc(C(C)=O)c1", "product": "C#CCNC(=O)c1c[c]cc(C(C)=O)c1 + [H]", "bond_dissociation_enthalpy_kj_per_mol": 473.1}
{"substituent": "ethynyl", "molecule": "C#CCNC(=O)c1cccc(C#C)c1", "product": "C#CCNC(=O)c1c[c]cc(C#C)c1 + [H]", "bond_dissociation_enthalpy_kj_per_mol": 473.2}
{"substituent": "acetoxy", "molecule": "C#CCNC(=O)c1cccc(OC(C)=O)c1", "product": "C#CCNC(=O)c1c[c]cc(OC(C)=O)c1 + [H]", "bond_dissociation_enthalpy_kj_per_mol": 473.3}
{"substituent": "formyl", "molecule": "C#CCNC(=O)c1cccc(C=O)c1", "product": "C#CCNC(=O)c1c[c]cc(C=O)c1 + [H]", "bond_dissociation_enthalpy_kj_per_mol": 473.9}
{"substituent": "methylsulfonyl", "molecule": "C#CCNC(=O)c1cccc(S(C)(=O)=O)c1", "product": "C#CCNC(=O)c1c[c]cc(S(C)(=O)=O)c1 + [H]", "bond_dissociation_enthalpy_kj_per_mol": 474.4}
{"substituent": "trifluoromethyl", "molecule": "C#CCNC(=O)c1cccc(C(F)(F)F)c1", "product": "C#CCNC(=O)c1c[c]cc(C(F)(F)F)c1 + [H]", "bond_dissociation_enthalpy_kj_per_mol": 474.9}
{"substituent": "cyano", "molecule": "C#CCNC(=O)c1cccc(C#N)c1", "product": "C#CCNC(=O)c1c[c]cc(C#N)c1 + [H]", "bond_dissociation_enthalpy_kj_per_mol": 475.1}
{"substituent": "nitro", "molecule": "C#CCNC(=O)c1cccc([N+](=O)[O-])c1", "product": "C#CCNC(=O)c1c[c]cc([N+](=O)[O-])c1 + [H]", "bond_dissociation_enthalpy_kj_per_mol": 475.7}

{"substituent": "aminomethyl", "molecule": "CC(C)c1ccc(CN)cc1", "product": "CC(C)c1[c]cc(CN)cc1 + [H]", "bond_dissociation_enthalpy_kj_per_mol": 467.7}
{"substituent": "H", "molecule": "CC(C)c1ccccc1", "product": "CC(C)c1[c]cccc1 + [H]", "bond_dissociation_enthalpy_kj_per_mol": 468.2}
{"substituent": "formyl", "molecule": "CC(C)c1ccc(C=O)cc1", "product": "CC(C)c1[c]cc(C=O)cc1 + [H]", "bond_dissociation_enthalpy_kj_per_mol": 468.8}
{"substituent": "fluoro", "molecule": "CC(C)c1ccc(F)cc1", "product": "CC(C)c1[c]cc(F)cc1 + [H]", "bond_dissociation_enthalpy_kj_per_mol": 469.6}
{"substituent": "phenyl", "molecule": "CC(C)c1ccc(-c2ccccc2)cc1", "product": "CC(C)c1[c]cc(-c2ccccc2)cc1 + [H]", "bond_dissociation_enthalpy_kj_per_mol": 470.5}
{"substituent": "hydroxymethyl", "molecule": "CC(C)c1ccc(CO)cc1", "product": "CC(C)c1[c]cc(CO)cc1 + [H]", "bond_dissociation_enthalpy_kj_per_mol": 470.6}